Conformers, computed (gas phase, atoms numbered as in the SMILES, hydrogens last, from a machine-learned potential, ±0.1 kcal/mol)

C1CN[C@]23CCCC[C@@H]2NC[C@@H]3C1:

conformer: shape | ΔE (kcal/mol)
1: C5 on C4 axial; C9 on C4 equatorial; C11 on C12 axial; N3 on C4 axial; C12 on C4 equatorial; N10 on C9 equatorial | 0.00
2: differs in other angles | 3.10

COc1nc(B(O)OC(F)F)nc(C(C)C)n1:

1: C1-O2-C3-N4 180°; N4-C5-B6-O7 0°; C5-B6-O7-H21 0°; C5-B6-O8-C9 180°; B6-O8-C9-F10 128°; hydrogen bond O7-H···N4 2.20 Å | 0.00
2: C1-O2-C3-N4 180°; N4-C5-B6-O7 0°; C5-B6-O7-H21 0°; C5-B6-O8-C9 -179°; B6-O8-C9-F10 102°; hydrogen bond O7-H···N4 2.21 Å | 0.06
3: C1-O2-C3-N4 1°; N4-C5-B6-O7 176°; C5-B6-O7-H21 1°; C5-B6-O8-C9 -4°; B6-O8-C9-F10 -77°; hydrogen bond O7-H···N12 2.18 Å | 0.62
4: C1-O2-C3-N4 180°; N4-C5-B6-O7 0°; C5-B6-O7-H21 0°; C5-B6-O8-C9 -1°; B6-O8-C9-F10 128°; hydrogen bond O7-H···N4 2.15 Å | 0.79
5: C1-O2-C3-N4 0°; N4-C5-B6-O7 -6°; C5-B6-O7-H21 2°; C5-B6-O8-C9 -7°; B6-O8-C9-F10 170°; hydrogen bond O7-H···N4 2.21 Å | 0.97